Calculated tautomers (isolated molecules, 298.15 K, ±0.5 kcal/mol):

{"tautomer_a": "CC(=S)OCS(C)=O", "tautomer_b": "C=C(S)OCS(C)=O", "delta_h_a_to_b_kcal_per_mol": 13.0, "delta_g_a_to_b_kcal_per_mol": 13.8, "b_at_equilibrium": "<1"}
{"tautomer_a": "NC(=O)CCCCCC1CC1", "tautomer_b": "NC(O)=CCCCCC1CC1", "delta_h_a_to_b_kcal_per_mol": 24.1, "delta_g_a_to_b_kcal_per_mol": 23.7, "b_at_equilibrium": "<1"}
{"tautomer_a": "NC(=O)CCCCCC1CC1", "tautomer_b": "N=C(O)CCCCCC1CC1", "delta_h_a_to_b_kcal_per_mol": 11.7, "delta_g_a_to_b_kcal_per_mol": 11.4, "b_at_equilibrium": "<1"}